## Conformers of CCC/C(O)=C\c1ccc([N+](=O)[O-])cc1, calculated (gas phase, atoms numbered as in the SMILES, hydrogens last, from a machine-learned potential, ±0.4 kJ/mol)

{"conformer": "1", "shape": "C1-C2-C3-C4 -180°; C2-C3-C4-O5 74°; C3-C4-O5-H23 -178°; C4-C6-C7-C8 37°; C9-C10-N11-O12 -1°", "energy_above_the_lowest_kj_per_mol": 0.00}
{"conformer": "2", "shape": "C1-C2-C3-C4 61°; C2-C3-C4-O5 53°; C3-C4-O5-H23 178°; C4-C6-C7-C8 -43°; C9-C10-N11-O12 1°", "energy_above_the_lowest_kj_per_mol": 2.18}
{"conformer": "3", "shape": "C1-C2-C3-C4 179°; C2-C3-C4-O5 -57°; C3-C4-O5-H23 -179°; C4-C6-C7-C8 -138°; C9-C10-N11-O12 2°", "energy_above_the_lowest_kj_per_mol": 3.52}
{"conformer": "4", "shape": "C1-C2-C3-C4 -180°; C2-C3-C4-O5 71°; C3-C4-O5-H23 6°; C4-C6-C7-C8 39°; C9-C10-N11-O12 -178°", "energy_above_the_lowest_kj_per_mol": 6.03}
{"conformer": "5", "shape": "C1-C2-C3-C4 61°; C2-C3-C4-O5 56°; C3-C4-O5-H23 -2°; C4-C6-C7-C8 139°; C9-C10-N11-O12 -179°", "energy_above_the_lowest_kj_per_mol": 7.37}